Electron affinities of radicals (calculated, gas phase, 298.15 K, from a machine-learned potential, ±0.4 kcal/mol)

{"radical": "CP[S]", "anion": "CP[S-]", "electron_affinity_kcal_per_mol": 48.3}